Enthalpies of homolysis of CC(C)CC(=O)Cc1ccccc1 (calculated, isolated molecules, 298.15 K, ±0.02 eV)

bond,radicals formed,enthalpy of homolysis (eV)
C-C,CC(C)C[C]=O + [CH2]c1ccccc1,3.119
C-C,C[CH]C + [CH2]C(=O)Cc1ccccc1,3.605
C-H,CC(C)CC(=O)[CH]c1ccccc1 + [H],3.662
C-C,[CH2]C(C)C + O=[C]Cc1ccccc1,3.698
C-C,[CH3] + C[CH]CC(=O)Cc1ccccc1,3.865
C-H,CC(C)[CH]C(=O)Cc1ccccc1 + [H],4.012
C-H,C[C](C)CC(=O)Cc1ccccc1 + [H],4.203
C-C,[CH2]C(=O)CC(C)C + [c]1ccccc1,4.230
C-H,[CH2]C(C)CC(=O)Cc1ccccc1 + [H],4.412
C-H,CC(C)CC(=O)Cc1c[c]ccc1 + [H],4.887
C-H,CC(C)CC(=O)Cc1cc[c]cc1 + [H],4.899
C-H,CC(C)CC(=O)Cc1[c]cccc1 + [H],4.918